Computed heats of reaction (gas phase, 298.15 K, ±0.7 kcal/mol)

reaction: type; ΔH (kcal/mol); Gibbs energy of reaction (kcal/mol)
N#CC1CCCC(P(=O)(O)O)C1 + ClCl ⇌ N#CC1CCC(Cl)C(P(=O)(O)O)C1 + Cl: chlorination of a saturated carbon; -29.7; -28.7
N#CC1CCCC(P(=O)(O)O)C1 + O ⇌ NC(=O)C1CCCC(P(=O)(O)O)C1: addition of water to the C≡N bond; -16.9; -6.2
N#CC1CCCC(P(=O)(O)O)C1 + C ⇌ C#N + CC1CCCC(P(=O)(O)O)C1: exchange of groups with methane; 9.0; 8.1
N#CC1CCCC(P(=O)(O)O)C1 + ClCl ⇌ N#CC1CCCC(Cl)(P(=O)(O)O)C1 + Cl: chlorination of a saturated carbon; -28.0; -27.0